Electron affinities of radicals (calculated, isolated molecules, 298.15 K, from a machine-learned potential, ±2 kJ/mol):

radical	anion	electron affinity (kJ/mol)
[CH2]C(=O)NC1CCC(=O)C(C(C)C)C1	[CH2-]C(=O)NC1CCC(=O)C(C(C)C)C1	174
CC(=O)[N]C1CCC(=O)C(C(C)C)C1	CC(=O)[N-]C1CCC(=O)C(C(C)C)C1	298
CC(=O)NC1C[CH]C(=O)C(C(C)C)C1	CC(=O)NC1C[CH-]C(=O)C(C(C)C)C1	197
CC(=O)NC1CCC(=O)[C](C(C)C)C1	CC(=O)NC1CCC(=O)[C-](C(C)C)C1	190